**Calculated conformers (isolated molecules, atoms numbered as in the SMILES, hydrogens last, ±0.4 kJ/mol)**

**O=S(=O)(Nc1cccc(NO)c1)[C@@]12CCCN[C@@H]1OC2**

| conformer | shape | relative energy (kJ/mol) |
| --- | --- | --- |
| 1 | O1-S2-N4-C5 -168°; S2-N4-C5-C6 124°; C8-C9-N10-O11 -28°; C9-N10-O11-H26 124°; O1-S2-C13-C14 55° | 0.00 |
| 2 | O1-S2-N4-C5 169°; S2-N4-C5-C6 64°; C8-C9-N10-O11 -156°; C9-N10-O11-H26 -125°; O1-S2-C13-C14 -50° | 3.37 |
| 3 | O1-S2-N4-C5 171°; S2-N4-C5-C6 128°; C8-C9-N10-O11 29°; C9-N10-O11-H26 -123°; O1-S2-C13-C14 -66° | 9.80 |
| 4 | O1-S2-N4-C5 177°; S2-N4-C5-C6 131°; C8-C9-N10-O11 155°; C9-N10-O11-H26 119°; O1-S2-C13-C14 -66° | 11.44 |
| 5 | O1-S2-N4-C5 -24°; S2-N4-C5-C6 98°; C8-C9-N10-O11 -159°; C9-N10-O11-H26 -126°; O1-S2-C13-C14 171° | 12.32 |

**CC[C@@H]1[C@@H]2CCC[C@@H]2C[C@@H]1NCOC(=O)C1CCNCC1**

| conformer | shape | relative energy (kJ/mol) |
| --- | --- | --- |
| 1 | C1-C2-C3-C4 -91°; C9-C10-N11-C12 -180°; C10-N11-C12-O13 -54°; N11-C12-O13-C14 -71°; C12-O13-C14-O15 -3°; C14 on C16 equatorial | 0.00 |
| 2 | C1-C2-C3-C4 -161°; C9-C10-N11-C12 54°; C10-N11-C12-O13 51°; N11-C12-O13-C14 68°; C12-O13-C14-O15 3°; C14 on C16 equatorial | 6.81 |
| 3 | C1-C2-C3-C4 -88°; C9-C10-N11-C12 164°; C10-N11-C12-O13 90°; N11-C12-O13-C14 174°; C12-O13-C14-O15 -1°; C14 on C16 equatorial | 15.10 |
| 4 | C1-C2-C3-C4 -155°; C9-C10-N11-C12 83°; C10-N11-C12-O13 -64°; N11-C12-O13-C14 179°; C12-O13-C14-O15 1°; C14 on C16 equatorial | 17.07 |

**CC[C@@H]1[C@@H]2CCC[C@H]2C[C@@H]1NCOC(=O)C1CCNCC1**

| conformer | shape | relative energy (kJ/mol) |
| --- | --- | --- |
| 1 | C1-C2-C3-C4 -154°; C9-C10-N11-C12 78°; C10-N11-C12-O13 -66°; N11-C12-O13-C14 173°; C12-O13-C14-O15 -1°; C14 on C16 axial | 0.00 |
| 2 | C1-C2-C3-C4 57°; C9-C10-N11-C12 89°; C10-N11-C12-O13 -72°; N11-C12-O13-C14 97°; C12-O13-C14-O15 -7°; C14 on C16 axial | 6.40 |
| 3 | C1-C2-C3-C4 -82°; C9-C10-N11-C12 -49°; C10-N11-C12-O13 74°; N11-C12-O13-C14 -147°; C12-O13-C14-O15 -2°; C14 on C16 equatorial | 8.37 |
| 4 | C1-C2-C3-C4 -84°; C9-C10-N11-C12 69°; C10-N11-C12-O13 171°; N11-C12-O13-C14 -172°; C12-O13-C14-O15 0°; C14 on C16 equatorial | 11.14 |
| 5 | C1-C2-C3-C4 -158°; C9-C10-N11-C12 158°; C10-N11-C12-O13 160°; N11-C12-O13-C14 -177°; C12-O13-C14-O15 -1°; C14 on C16 equatorial | 11.61 |

**CC[C@@H]1[C@@H]2CCC[C@H]2C[C@H]1NCOC(=O)C1CCNCC1**

| conformer | shape | relative energy (kJ/mol) |
| --- | --- | --- |
| 1 | C1-C2-C3-C4 60°; C9-C10-N11-C12 -173°; C10-N11-C12-O13 52°; N11-C12-O13-C14 70°; C12-O13-C14-O15 2°; C14 on C16 axial | 0.00 |
| 2 | C1-C2-C3-C4 -77°; C9-C10-N11-C12 -78°; C10-N11-C12-O13 69°; N11-C12-O13-C14 -103°; C12-O13-C14-O15 -2°; C14 on C16 axial | 2.66 |
| 3 | C1-C2-C3-C4 -180°; C9-C10-N11-C12 53°; C10-N11-C12-O13 71°; N11-C12-O13-C14 -111°; C12-O13-C14-O15 1°; C14 on C16 equatorial | 4.15 |
| 4 | C1-C2-C3-C4 -179°; C9-C10-N11-C12 -74°; C10-N11-C12-O13 64°; N11-C12-O13-C14 176°; C12-O13-C14-O15 1°; C14 on C16 equatorial | 4.54 |
| 5 | C1-C2-C3-C4 -81°; C9-C10-N11-C12 -167°; C10-N11-C12-O13 -154°; N11-C12-O13-C14 -71°; C12-O13-C14-O15 -1°; C14 on C16 axial | 11.93 |

**CC[C@@H]1[C@H]2CCC[C@@H]2C[C@@H]1NCOC(=O)C1CCNCC1**

| conformer | shape | relative energy (kJ/mol) |
| --- | --- | --- |
| 1 | C1-C2-C3-C4 -161°; C9-C10-N11-C12 150°; C10-N11-C12-O13 -56°; N11-C12-O13-C14 -72°; C12-O13-C14-O15 -2°; C14 on C16 equatorial | 0.00 |
| 2 | C1-C2-C3-C4 -63°; C9-C10-N11-C12 143°; C10-N11-C12-O13 -66°; N11-C12-O13-C14 176°; C12-O13-C14-O15 -2°; C14 on C16 equatorial | 5.03 |
| 3 | C1-C2-C3-C4 -175°; C9-C10-N11-C12 67°; C10-N11-C12-O13 151°; N11-C12-O13-C14 68°; C12-O13-C14-O15 4°; C14 on C16 equatorial | 5.91 |
| 4 | C1-C2-C3-C4 -61°; C9-C10-N11-C12 160°; C10-N11-C12-O13 -124°; N11-C12-O13-C14 -71°; C12-O13-C14-O15 -4°; C14 on C16 equatorial | 6.45 |
| 5 | C1-C2-C3-C4 -68°; C9-C10-N11-C12 -59°; C10-N11-C12-O13 108°; N11-C12-O13-C14 74°; C12-O13-C14-O15 4°; C14 on C16 equatorial | 9.97 |

**C=Cc1ncccc1CC**

| conformer | shape | relative energy (kJ/mol) |
| --- | --- | --- |
| 1 | C1-C2-C3-N4 0°; C7-C8-C9-C10 99° | 0.00 |
| 2 | C1-C2-C3-N4 0°; C7-C8-C9-C10 0° | 2.93 |
| 3 | C1-C2-C3-N4 132°; C7-C8-C9-C10 101° | 14.20 |